**Conformers, computed (isolated molecules, atoms numbered as in the SMILES, hydrogens last, machine-learned potential, ±0.4 kJ/mol)**

**CC(C)(C)[C@]1(CCO)CCO[C@@H]1[C@](C)(CCN)CNc1nnco1**

conformer: shape | relative energy (kJ/mol)
1: C1-C2-C5-C6 58°; C2-C5-C6-C7 -175°; C5-C6-C7-O8 -82°; C6-C7-O8-H38 -62°; O11-C12-C13-C14 63°; hydrogen bond O8-H···N21 1.94 Å; hydrogen bond N19-H···N17 2.00 Å | 0.0
2: C1-C2-C5-C6 -66°; C2-C5-C6-C7 -178°; C5-C6-C7-O8 -67°; C6-C7-O8-H38 -77°; O11-C12-C13-C14 79°; hydrogen bond O8-H···N21 1.98 Å | 18.7
3: C1-C2-C5-C6 66°; C2-C5-C6-C7 -166°; C5-C6-C7-O8 -147°; C6-C7-O8-H38 -64°; O11-C12-C13-C14 66°; hydrogen bond N19-H···O8 2.05 Å | 27.5
4: C1-C2-C5-C6 57°; C2-C5-C6-C7 -174°; C5-C6-C7-O8 -97°; C6-C7-O8-H38 -63°; O11-C12-C13-C14 -175°; hydrogen bond N17-H···O8 2.05 Å | 27.8
5: C1-C2-C5-C6 -176°; C2-C5-C6-C7 -167°; C5-C6-C7-O8 84°; C6-C7-O8-H38 64°; O11-C12-C13-C14 -49°; hydrogen bond N19-H···O11 1.92 Å | 36.6

**C[C@H](CCN)[C@H]1CCNC[C@H](C#N)C1**

1: C1-C2-C3-C4 59°; C2-C3-C4-N5 57°; C3-C4-N5-H23 64°; C1-C2-C6-C7 -77° | 0.0
2: C1-C2-C3-C4 61°; C2-C3-C4-N5 61°; C3-C4-N5-H23 -72°; C1-C2-C6-C7 57° | 1.9
3: C1-C2-C3-C4 64°; C2-C3-C4-N5 58°; C3-C4-N5-H23 65°; C1-C2-C6-C7 -61° | 2.8
4: C1-C2-C3-C4 -179°; C2-C3-C4-N5 -52°; C3-C4-N5-H23 -61°; C1-C2-C6-C7 -73° | 4.3
5: C1-C2-C3-C4 71°; C2-C3-C4-N5 178°; C3-C4-N5-H23 59°; C1-C2-C6-C7 75° | 4.6